A distorted molecule: computed positions (bohr), displacements from the relaxed shape (bohr), forces (hartree/bohr, ±0.00018) and work on the way back, half of force times distance (hartree); atoms in the order of the SMILES, hydrogens last

**CC(=O)N[C@@H]1C[C@H]1/C=C/B(O)O**

24
positions, displacements, forces, work
C -7.504 1.762 -2.492 0.000 0.000 0.000 0.0039 -0.0093 0.0122 0.0000
C -5.055 1.149 -1.166 0.000 0.000 0.000 0.0216 -0.0701 0.0938 0.0000
O -4.914 -0.645 1.221 0.032 -0.413 0.553 -0.0052 0.1015 -0.1353 0.0585
N -2.945 2.181 -2.235 0.000 0.000 0.000 -0.0226 -0.0215 0.0286 0.0000
C -0.509 1.817 -1.149 0.000 0.000 0.000 0.0071 -0.0028 0.0017 0.0000
C 1.675 1.267 -2.872 0.000 0.000 0.000 -0.0002 0.0001 -0.0007 0.0000
C 0.617 -0.795 -1.239 0.000 0.000 0.000 -0.0010 0.0013 -0.0006 0.0000
C 1.941 -1.737 1.032 0.000 0.000 0.000 0.0005 -0.0002 0.0017 0.0000
C 4.373 -1.353 1.626 0.000 0.000 0.000 -0.0012 0.0001 -0.0013 0.0000
B 5.637 -2.329 4.095 0.000 0.000 0.000 -0.0004 -0.0003 0.0008 0.0000
O 4.359 -3.447 6.044 0.000 0.000 0.000 0.0009 0.0002 -0.0004 0.0000
O 8.184 -2.049 4.339 0.000 0.000 0.000 0.0003 -0.0001 0.0005 0.0000
H -7.779 0.438 -4.045 0.000 0.000 0.000 0.0004 -0.0007 0.0009 0.0000
H -9.045 1.538 -1.161 0.000 0.000 0.000 -0.0010 -0.0001 -0.0002 0.0000
H -7.519 3.671 -3.261 0.000 0.000 0.000 0.0024 0.0004 0.0014 0.0000
H -3.156 3.477 -3.606 0.000 0.000 0.000 -0.0024 0.0004 -0.0014 0.0000
H -0.111 2.894 0.544 0.000 0.000 0.000 -0.0021 0.0002 -0.0003 0.0000
H 3.477 2.081 -2.375 0.000 0.000 0.000 0.0001 0.0005 -0.0002 0.0000
H 1.286 1.160 -4.871 0.000 0.000 0.000 0.0003 -0.0003 -0.0004 0.0000
H -0.585 -2.155 -2.179 0.000 0.000 0.000 -0.0003 0.0001 0.0005 0.0000
H 0.720 -2.791 2.306 0.000 0.000 0.000 -0.0006 0.0002 -0.0006 0.0000
H 5.541 -0.331 0.286 0.000 0.000 0.000 0.0004 0.0002 -0.0001 0.0000
H 2.572 -3.529 5.780 0.000 0.000 0.000 -0.0006 -0.0001 0.0001 0.0000
H 8.776 -2.695 5.928 0.000 0.000 0.000 -0.0003 0.0001 -0.0005 0.0000

Sum of the work: 0.0585 hartree. Energy above the relaxed shape: 0.0881 hartree